# Computed proton affinities (isolated molecules, 298.15 K, ±0.5 kcal/mol)

## C1Nc2[nH]nnc21

| ion formed | atom | proton affinity (kcal/mol) |
| --- | --- | --- |
| C1Nc2[nH]n[nH+]c21 | N | 217.8 |
| C1Nc2[nH][nH+]nc21 | N | 212.3 |
| C1[NH2+]c2[nH]nnc21 | N | 201.7 |

## C1Nc2nnsc2N1

| ion formed | atom | proton affinity (kcal/mol) |
| --- | --- | --- |
| C1Nc2n[nH+]sc2N1 | N | 222.7 |
| C1Nc2[nH+]nsc2N1 | N | 217.6 |
| C1Nc2snnc2[NH2+]1 | N | 205.3 |
| C1Nc2nnsc2[NH2+]1 | N | 200.1 |

## C1Nc2snnc2C2CCC2S1

| ion formed | atom | proton affinity (kcal/mol) |
| --- | --- | --- |
| C1Nc2sn[nH+]c2C2CCC2S1 | N | 221.4 |
| C1Nc2s[nH+]nc2C2CCC2S1 | N | 219.4 |
| C1[NH2+]c2snnc2C2CCC2S1 | N | 202.3 |
| C1Nc2snnc2C2CCC2[SH+]1 | S | 198.6 |

## C1OC2CCC2CS1

| ion formed | atom | proton affinity (kcal/mol) |
| --- | --- | --- |
| C1OC2CCC2C[SH+]1 | S | 201.9 |
| C1[OH+]C2CCC2CS1 | O | 195.6 |

## C1OC2CCC2O1

| ion formed | atom | proton affinity (kcal/mol) |
| --- | --- | --- |
| C1OC2CCC2[OH+]1 | O | 190.5 |

## C1OC2CCSC2O1

| ion formed | atom | proton affinity (kcal/mol) |
| --- | --- | --- |
| C1OC2CC[SH+]C2O1 | S | 199.3 |
| C1OC2CCSC2[OH+]1 | O | 193.6 |
| C1OC2SCCC2[OH+]1 | O | 188.7 |